**Conformers (computed, gas phase, atoms numbered as in the SMILES, hydrogens last, from a machine-learned potential, ±0.1 kcal/mol)**

CN(C)[C@H]1C=C[C@@H]([SiH3])C=C1

| conformer | shape | relative energy (kcal/mol) |
| --- | --- | --- |
| 1 | C1-N2-C4-C5 165° | 0.00 |
| 2 | C1-N2-C4-C5 58° | 1.93 |

CN(C)[C@H]1C=C[C@H]([SiH3])C=C1

| conformer | shape | relative energy (kcal/mol) |
| --- | --- | --- |
| 1 | C1-N2-C4-C5 164° | 0.00 |
| 2 | C1-N2-C4-C5 179° | 3.92 |

C=CC[C@H]1CC[C@H](OC)CC1

| conformer | shape | relative energy (kcal/mol) |
| --- | --- | --- |
| 1 | C1-C2-C3-C4 -119°; C2-C3-C4-C5 64°; C6-C7-O8-C9 74°; C3 on C4 equatorial; O8 on C7 equatorial | 0.00 |
| 2 | C1-C2-C3-C4 112°; C2-C3-C4-C5 63°; C6-C7-O8-C9 165°; C3 on C4 equatorial; O8 on C7 equatorial | 0.52 |
| 3 | C1-C2-C3-C4 12°; C2-C3-C4-C5 70°; C6-C7-O8-C9 74°; C3 on C4 equatorial; O8 on C7 equatorial | 1.19 |
| 4 | C1-C2-C3-C4 119°; C2-C3-C4-C5 173°; C6-C7-O8-C9 -66°; C3 on C4 equatorial; O8 on C7 equatorial | 2.09 |
| 5 | C1-C2-C3-C4 0°; C2-C3-C4-C5 -65°; C6-C7-O8-C9 163°; C3 on C4 equatorial; O8 on C7 equatorial | 4.11 |

Cc1cc(C=O)cc(NC(=O)[C@@H]2SCNC[C@@H]2NN)c1

| conformer | shape | relative energy (kcal/mol) |
| --- | --- | --- |
| 1 | C3-C4-C5-O6 -180°; C7-C8-N9-C10 -179°; C8-N9-C10-O11 0°; N9-C10-C12-S13 91°; C16-C17-N18-N19 60°; C10 on C12 equatorial; N18 on C17 axial | 0.00 |
| 2 | C3-C4-C5-O6 0°; C7-C8-N9-C10 0°; C8-N9-C10-O11 -1°; N9-C10-C12-S13 92°; C16-C17-N18-N19 58°; C10 on C12 equatorial; N18 on C17 axial | 0.50 |
| 3 | C3-C4-C5-O6 -180°; C7-C8-N9-C10 -176°; C8-N9-C10-O11 2°; N9-C10-C12-S13 -36°; C16-C17-N18-N19 67°; C10 on C12 axial; N18 on C17 equatorial; hydrogen bond N18-H···O11 2.16 Å | 0.94 |
| 4 | C3-C4-C5-O6 -179°; C7-C8-N9-C10 -172°; C8-N9-C10-O11 0°; N9-C10-C12-S13 45°; C16-C17-N18-N19 178°; hydrogen bond N9-H···N15 2.04 Å | 1.73 |
| 5 | C3-C4-C5-O6 -179°; C7-C8-N9-C10 -4°; C8-N9-C10-O11 0°; N9-C10-C12-S13 168°; C16-C17-N18-N19 164°; C10 on C12 axial; N18 on C17 equatorial | 2.71 |

CC(C)(C)N[C@@H](O[C@@H](F)CCO)n1nnc(C(=O)O)n1

| conformer | shape | relative energy (kcal/mol) |
| --- | --- | --- |
| 1 | C1-C2-N5-C6 57°; C2-N5-C6-O7 163°; N5-C6-O7-C8 -155°; C6-O7-C8-F9 85°; O7-C8-C10-C11 88°; hydrogen bond O19-H···N15 2.14 Å | 0.00 |
| 2 | C1-C2-N5-C6 55°; C2-N5-C6-O7 162°; N5-C6-O7-C8 -165°; C6-O7-C8-F9 69°; O7-C8-C10-C11 65° | 0.80 |
| 3 | C1-C2-N5-C6 -59°; C2-N5-C6-O7 103°; N5-C6-O7-C8 48°; C6-O7-C8-F9 76°; O7-C8-C10-C11 179°; hydrogen bond N5-H···N14 2.15 Å | 1.42 |
| 4 | C1-C2-N5-C6 -65°; C2-N5-C6-O7 163°; N5-C6-O7-C8 -162°; C6-O7-C8-F9 70°; O7-C8-C10-C11 66° | 1.65 |
| 5 | C1-C2-N5-C6 176°; C2-N5-C6-O7 147°; N5-C6-O7-C8 60°; C6-O7-C8-F9 97°; O7-C8-C10-C11 54°; hydrogen bond N5-H···O12 2.14 Å | 1.65 |

CC(C)(C)N[C@@H](O[C@H](F)CCO)n1nnc(C(=O)O)n1

| conformer | shape | relative energy (kcal/mol) |
| --- | --- | --- |
| 1 | C1-C2-N5-C6 180°; C2-N5-C6-O7 164°; N5-C6-O7-C8 -68°; C6-O7-C8-F9 -66°; O7-C8-C10-C11 -61°; hydrogen bond O12-H···O7 2.12 Å; hydrogen bond O19-H···N15 2.14 Å | 0.00 |
| 2 | C1-C2-N5-C6 -70°; C2-N5-C6-O7 160°; N5-C6-O7-C8 -65°; C6-O7-C8-F9 -67°; O7-C8-C10-C11 -64° | 0.69 |
| 3 | C1-C2-N5-C6 174°; C2-N5-C6-O7 161°; N5-C6-O7-C8 -68°; C6-O7-C8-F9 -67°; O7-C8-C10-C11 178°; hydrogen bond O19-H···N15 2.14 Å | 1.59 |
| 4 | C1-C2-N5-C6 -83°; C2-N5-C6-O7 65°; N5-C6-O7-C8 -174°; C6-O7-C8-F9 -88°; O7-C8-C10-C11 -61°; hydrogen bond O19-H···N15 2.13 Å | 1.73 |
| 5 | C1-C2-N5-C6 -171°; C2-N5-C6-O7 172°; N5-C6-O7-C8 -169°; C6-O7-C8-F9 -84°; O7-C8-C10-C11 -62° | 1.96 |